**Bond dissociation enthalpies, calculated (gas phase, 298.15 K, from a machine-learned potential, ±0.5 kcal/mol)**

CN(C)CC=Cc1ccccc1

| bond | radicals formed | bond dissociation enthalpy (kcal/mol) |
| --- | --- | --- |
| C-C | [CH]=CCN(C)C + [c]1ccccc1 (phenyl radical) | 116.8 |
| C-H | CN(C)CC=Cc1cc[c]cc1 + [H] (hydrogen atom) | 113.0 |
| C-H | CN(C)CC=Cc1[c]cccc1 + [H] (hydrogen atom) | 112.8 |
| C-H | CN(C)CC=Cc1c[c]ccc1 + [H] (hydrogen atom) | 112.5 |
| C-H | CN(C)C[C]=Cc1ccccc1 + [H] (hydrogen atom) | 109.2 |
| C-H | CN(C)CC=[C]c1ccccc1 + [H] (hydrogen atom) | 104.1 |
| C-C | [CH2]N(C)C + [CH]=Cc1ccccc1 | 93.2 |
| C-H | [CH2]N(C)CC=Cc1ccccc1 + [H] (hydrogen atom) | 92.9 |
| C-N | [CH3] (methyl radical) + C[N]CC=Cc1ccccc1 | 79.4 |
| C-H | CN(C)[CH]C=Cc1ccccc1 + [H] (hydrogen atom) | 74.4 |
| C-N | C[N]C + [CH2]C=Cc1ccccc1 | 60.9 |

CC(=O)NCc1ncncn1

| bond | radicals formed | bond dissociation enthalpy (kcal/mol) |
| --- | --- | --- |
| N-H | CC(=O)[N]Cc1ncncn1 + [H] (hydrogen atom) | 108.8 |
| C-H | CC(=O)NCc1n[c]ncn1 + [H] (hydrogen atom) | 108.3 |
| C-H | [CH2]C(=O)NCc1ncncn1 + [H] (hydrogen atom) | 98.5 |
| C-N | C[C]=O (acetyl radical) + [NH]Cc1ncncn1 | 97.0 |
| C-C | [CH2]NC(C)=O + [c]1ncncn1 | 96.0 |
| C-C | [CH3] (methyl radical) + O=[C]NCc1ncncn1 | 89.1 |
| C-N | CC([NH])=O + [CH2]c1ncncn1 | 87.1 |
| C-H | CC(=O)N[CH]c1ncncn1 + [H] (hydrogen atom) | 79.2 |